**Bond dissociation enthalpies (computed, isolated molecules, 298.15 K, from a machine-learned potential, ±2 kJ/mol)**

COC(Cl)CCB(O)O:

{"bond": "C-Cl", "radicals_formed": "CO[CH]CCB(O)O + [Cl]", "bond_dissociation_enthalpy_kj_per_mol": 347.2}
{"bond": "C-O", "radicals_formed": "[CH3] + [O]C(Cl)CCB(O)O", "bond_dissociation_enthalpy_kj_per_mol": 353.8}
{"bond": "C-C", "radicals_formed": "[CH2]C(Cl)OC + [CH2]B(O)O", "bond_dissociation_enthalpy_kj_per_mol": 358.5}
{"bond": "C-C", "radicals_formed": "CO[CH]Cl + [CH2]CB(O)O", "bond_dissociation_enthalpy_kj_per_mol": 369.2}
{"bond": "C-O", "radicals_formed": "C[O] + OB(O)CC[CH]Cl", "bond_dissociation_enthalpy_kj_per_mol": 371.4}
{"bond": "C-H", "radicals_formed": "COC(Cl)C[CH]B(O)O + [H]", "bond_dissociation_enthalpy_kj_per_mol": 396.5}
{"bond": "C-H", "radicals_formed": "COC(Cl)[CH]CB(O)O + [H]", "bond_dissociation_enthalpy_kj_per_mol": 398.4}
{"bond": "C-H", "radicals_formed": "CO[C](Cl)CCB(O)O + [H]", "bond_dissociation_enthalpy_kj_per_mol": 402.8}
{"bond": "C-H", "radicals_formed": "[CH2]OC(Cl)CCB(O)O + [H]", "bond_dissociation_enthalpy_kj_per_mol": 411.5}
{"bond": "C-B", "radicals_formed": "[CH2]CC(Cl)OC + O[B]O", "bond_dissociation_enthalpy_kj_per_mol": 433.3}
{"bond": "O-H", "radicals_formed": "COC(Cl)CCB([O])O + [H]", "bond_dissociation_enthalpy_kj_per_mol": 477.3}
{"bond": "B-O", "radicals_formed": "COC(Cl)CC[B]O + [OH]", "bond_dissociation_enthalpy_kj_per_mol": 625.4}

C#CCCC(=O)OC(C)COC:

{"bond": "C-C", "radicals_formed": "C#C[CH2] + [CH2]C(=O)OC(C)COC", "bond_dissociation_enthalpy_kj_per_mol": 315.7}
{"bond": "C-O", "radicals_formed": "C#CCCC(=O)OC(C)C[O] + [CH3]", "bond_dissociation_enthalpy_kj_per_mol": 350.2}
{"bond": "C-C", "radicals_formed": "C#CCCC(=O)O[CH]C + [CH2]OC", "bond_dissociation_enthalpy_kj_per_mol": 357.2}
{"bond": "C-O", "radicals_formed": "C#CCCC(=O)OC([CH2])C + C[O]", "bond_dissociation_enthalpy_kj_per_mol": 359.5}
{"bond": "C-H", "radicals_formed": "C#C[CH]CC(=O)OC(C)COC + [H]", "bond_dissociation_enthalpy_kj_per_mol": 374.8}
{"bond": "C-C", "radicals_formed": "C#CCCC(=O)O[CH]COC + [CH3]", "bond_dissociation_enthalpy_kj_per_mol": 379.3}
{"bond": "C-O", "radicals_formed": "C#CCCC([O])=O + C[CH]COC", "bond_dissociation_enthalpy_kj_per_mol": 383.2}
{"bond": "C-C", "radicals_formed": "C#CC[CH2] + COCC(C)O[C]=O", "bond_dissociation_enthalpy_kj_per_mol": 392.8}
{"bond": "C-H", "radicals_formed": "C#CCCC(=O)OC(C)[CH]OC + [H]", "bond_dissociation_enthalpy_kj_per_mol": 397.5}
{"bond": "C-H", "radicals_formed": "C#CC[CH]C(=O)OC(C)COC + [H]", "bond_dissociation_enthalpy_kj_per_mol": 399.2}
{"bond": "C-H", "radicals_formed": "C#CCCC(=O)OC(C)CO[CH2] + [H]", "bond_dissociation_enthalpy_kj_per_mol": 404.7}
{"bond": "C-H", "radicals_formed": "C#CCCC(=O)O[C](C)COC + [H]", "bond_dissociation_enthalpy_kj_per_mol": 417.6}
{"bond": "C-O", "radicals_formed": "C#CCC[C]=O + COCC(C)[O]", "bond_dissociation_enthalpy_kj_per_mol": 418.7}
{"bond": "C-H", "radicals_formed": "C#CCCC(=O)OC([CH2])COC + [H]", "bond_dissociation_enthalpy_kj_per_mol": 430.6}
{"bond": "C-C", "radicals_formed": "[C]#C + [CH2]CC(=O)OC(C)COC", "bond_dissociation_enthalpy_kj_per_mol": 523.7}
{"bond": "C-H", "radicals_formed": "[C]#CCCC(=O)OC(C)COC + [H]", "bond_dissociation_enthalpy_kj_per_mol": 557.5}

CC(C)c1c(C(O)C(C)O)c(OC(F)(F)F)cc2ccccc12:

{"bond": "C-C", "radicals_formed": "CC(C)c1c([CH]O)c(OC(F)(F)F)cc2ccccc12 + C[CH]O", "bond_dissociation_enthalpy_kj_per_mol": 300.8}
{"bond": "C-O", "radicals_formed": "CC(C)c1c(C(O)C(C)O)c([O])cc2ccccc12 + F[C](F)F", "bond_dissociation_enthalpy_kj_per_mol": 314.4}
{"bond": "C-C", "radicals_formed": "[CH3] + C[CH]c1c(C(O)C(C)O)c(OC(F)(F)F)cc2ccccc12", "bond_dissociation_enthalpy_kj_per_mol": 314.4}
{"bond": "C-C", "radicals_formed": "CC(C)c1c(C(O)[CH]O)c(OC(F)(F)F)cc2ccccc12 + [CH3]", "bond_dissociation_enthalpy_kj_per_mol": 359.7}
{"bond": "C-O", "radicals_formed": "CC(O)[CH]c1c(OC(F)(F)F)cc2ccccc2c1C(C)C + [OH]", "bond_dissociation_enthalpy_kj_per_mol": 363.6}
{"bond": "C-H", "radicals_formed": "CC(O)[C](O)c1c(OC(F)(F)F)cc2ccccc2c1C(C)C + [H]", "bond_dissociation_enthalpy_kj_per_mol": 375.0}
{"bond": "C-H", "radicals_formed": "C[C](C)c1c(C(O)C(C)O)c(OC(F)(F)F)cc2ccccc12 + [H]", "bond_dissociation_enthalpy_kj_per_mol": 378.9}
{"bond": "C-H", "radicals_formed": "C[C](O)C(O)c1c(OC(F)(F)F)cc2ccccc2c1C(C)C + [H]", "bond_dissociation_enthalpy_kj_per_mol": 382.3}
{"bond": "C-C", "radicals_formed": "CC(C)c1[c]c(OC(F)(F)F)cc2ccccc12 + CC(O)[CH]O", "bond_dissociation_enthalpy_kj_per_mol": 390.2}
{"bond": "C-C", "radicals_formed": "C[CH]C + CC(O)C(O)c1[c]c2ccccc2cc1OC(F)(F)F", "bond_dissociation_enthalpy_kj_per_mol": 392.7}
{"bond": "C-O", "radicals_formed": "C[CH]C(O)c1c(OC(F)(F)F)cc2ccccc2c1C(C)C + [OH]", "bond_dissociation_enthalpy_kj_per_mol": 400.1}
{"bond": "C-H", "radicals_formed": "[CH2]C(C)c1c(C(O)C(C)O)c(OC(F)(F)F)cc2ccccc12 + [H]", "bond_dissociation_enthalpy_kj_per_mol": 413.7}
{"bond": "C-H", "radicals_formed": "[CH2]C(O)C(O)c1c(OC(F)(F)F)cc2ccccc2c1C(C)C + [H]", "bond_dissociation_enthalpy_kj_per_mol": 429.0}
{"bond": "O-H", "radicals_formed": "CC(C)c1c(C([O])C(C)O)c(OC(F)(F)F)cc2ccccc12 + [H]", "bond_dissociation_enthalpy_kj_per_mol": 430.4}
{"bond": "O-H", "radicals_formed": "CC(C)c1c(C(O)C(C)[O])c(OC(F)(F)F)cc2ccccc12 + [H]", "bond_dissociation_enthalpy_kj_per_mol": 443.2}
{"bond": "C-O", "radicals_formed": "CC(C)c1c(C(O)C(C)O)[c]cc2ccccc12 + [O]C(F)(F)F", "bond_dissociation_enthalpy_kj_per_mol": 450.5}
{"bond": "C-H", "radicals_formed": "CC(C)c1c(C(O)C(C)O)c(OC(F)(F)F)cc2ccc[c]c12 + [H]", "bond_dissociation_enthalpy_kj_per_mol": 455.6}
{"bond": "C-H", "radicals_formed": "CC(C)c1c(C(O)C(C)O)c(OC(F)(F)F)cc2c[c]ccc12 + [H]", "bond_dissociation_enthalpy_kj_per_mol": 469.3}
{"bond": "C-H", "radicals_formed": "CC(C)c1c(C(O)C(C)O)c(OC(F)(F)F)cc2cc[c]cc12 + [H]", "bond_dissociation_enthalpy_kj_per_mol": 471.4}
{"bond": "C-H", "radicals_formed": "CC(C)c1c(C(O)C(C)O)c(OC(F)(F)F)cc2[c]cccc12 + [H]", "bond_dissociation_enthalpy_kj_per_mol": 473.6}
{"bond": "C-H", "radicals_formed": "CC(C)c1c(C(O)C(C)O)c(OC(F)(F)F)[c]c2ccccc12 + [H]", "bond_dissociation_enthalpy_kj_per_mol": 478.2}
{"bond": "C-F", "radicals_formed": "CC(C)c1c(C(O)C(C)O)c(O[C](F)F)cc2ccccc12 + [F]", "bond_dissociation_enthalpy_kj_per_mol": 530.4}